## Bond lengths and angles (computed, isolated molecules, atoms numbered as in the SMILES, hydrogens last)

### O=C[C@H]1C[C@@H](Cc2ccccc2)CO1

bond	length (Å)
O1=C2	1.206
C2-C3	1.515
C3-C4	1.531
C4-C5	1.531
C5-C6	1.534
C6-C7	1.505
C7:C8	1.396
C8:C9	1.389
C9:C10	1.392
C10:C11	1.390
C11:C12	1.392
C5-C13	1.522
C13-O14	1.428
O14-C3	1.425
C12:C7	1.394

angle	value (degrees)
O1-C2-C3	123.8
C2-C3-C4	113.8
C2-C3-O14	107.6
C4-C3-O14	107.3
C3-C4-C5	102.7
C4-C5-C6	113.1
C4-C5-C13	100.4
C6-C5-C13	111.6
C5-C6-C7	112.9
C6-C7-C8	119.9
C6-C7-C12	121.4
C8-C7-C12	118.6
C7-C8-C9	120.9
C8-C9-C10	120.0

### O=C[C@H]1C[C@H](Cl)CO1

bond	length (Å)
O1=C2	1.206
C2-C3	1.512
C3-C4	1.526
C4-C5	1.519
C5-Cl6	1.791
C5-C7	1.515
C7-O8	1.423
O8-C3	1.430

angle	value (degrees)
O1-C2-C3	123.5
C2-C3-C4	113.8
C2-C3-O8	108.6
C4-C3-O8	107.1
C3-C4-C5	102.2
C4-C5-Cl6	110.4
C4-C5-C7	101.5
Cl6-C5-C7	110.5
C5-C7-O8	105.6
C7-O8-C3	109.2

### O=C[C@H]1C[C@H](O)CO1

bond	length (Å)
O1=C2	1.204
C2-C3	1.508
C3-C4	1.539
C4-C5	1.527
C5-O6	1.415
C5-C7	1.514
C7-O8	1.430
O8-C3	1.431

angle	value (degrees)
O1-C2-C3	123.9
C2-C3-C4	111.1
C2-C3-O8	109.4
C4-C3-O8	106.4
C3-C4-C5	102.3
C4-C5-O6	112.0
C4-C5-C7	100.5
O6-C5-C7	111.7
C5-C7-O8	103.7
C7-O8-C3	108.8